**Isomers of C5H11ClOSi, computed (gas phase, 298.15 K, ±0.016 eV)**

| isomer | ΔH relative to the lowest isomer listed (eV) |
| --- | --- |
| C=CCCO[SiH2]CCl | 0.000 |
| ClCCO[SiH2]C1CC1 | 0.163 |
| CC(=O)C[C@H](Cl)C[SiH3] | 0.292 |
| O=CC[C@H]([SiH3])CCCl | 0.752 |
| [SiH3]CC[C@H](Cl)[C@H]1CO1 | 1.572 |